Calculated effects of one substituent (isolated molecules, 298.15 K, ±0.5 kcal/mol)

Bond dissociation enthalpy:

substituent: molecule; product; bond dissociation enthalpy (kcal/mol)
mercapto: NCC(O)CS; NC[C](O)CS + [H]; 90.5
tert-butyl: CC(C)(C)CC(O)CN; CC(C)(C)C[C](O)CN + [H]; 91.8
propargyl: C#CCCC(O)CN; C#CCC[C](O)CN + [H]; 93.0
trifluoromethyl: NCC(O)CC(F)(F)F; NC[C](O)CC(F)(F)F + [H]; 93.0
methyl: CCC(O)CN; CC[C](O)CN + [H]; 93.0
methoxy: COCC(O)CN; COC[C](O)CN + [H]; 93.5
dimethylamino: CN(C)CC(O)CN; CN(C)C[C](O)CN + [H]; 93.5
amino: NCC(O)CN; NC[C](O)CN + [H]; 93.8

substituent: molecule; product; bond dissociation enthalpy (kcal/mol)
silyl: C=CCC(C[SiH3])C(=O)O; C=CCC([C]=O)C[SiH3] + [OH]; 108.8
isopropenyl: C=CCC(CC(=C)C)C(=O)O; C=CCC([C]=O)CC(=C)C + [OH]; 108.8
formyl: C=CCC(CC=O)C(=O)O; C=CCC([C]=O)CC=O + [OH]; 109.1
H: C=CCC(C)C(=O)O; C=CCC(C)[C]=O + [OH]; 109.1
benzyl: C=CCC(CCc1ccccc1)C(=O)O; C=CCC([C]=O)CCc1ccccc1 + [OH]; 109.4
dihydroxyboryl: C=CCC(CB(O)O)C(=O)O; C=CCC([C]=O)CB(O)O + [OH]; 110.8

Proton affinity:

substituent: molecule; product; proton affinity (kcal/mol)
nitro: CSCC(=O)C[N+](=O)[O-]; CSCC(=[OH+])C[N+](=O)[O-]; 196.7
nitroamino: CSCC(=O)CN[N+](=O)[O-]; CSCC(=[OH+])CN[N+](=O)[O-]; 197.7
isopropyl: CSCC(=O)CC(C)C; CSCC(=[OH+])CC(C)C; 203.9
methylthio: CSCC(=O)CSC; CSCC(=[OH+])CSC; 204.7
formyl: CSCC(=O)CC=O; CSCC(=[OH+])CC=O; 205.4
vinyl: C=CCC(=O)CSC; C=CCC(=[OH+])CSC; 206.2
cyclopropyl: CSCC(=O)CC1CC1; CSCC(=[OH+])CC1CC1; 207.8
phenyl: CSCC(=O)Cc1ccccc1; CSCC(=[OH+])Cc1ccccc1; 208.2